# Enthalpies of isomers of C7H12O2S (calculated, gas phase, 298.15 K, ±0.8 kJ/mol)

isomer,enthalpy above the lowest of these (kJ/mol)
C=C[C@@H]1C[C@@H](S(C)(=O)=O)C1,2
C=C[C@@H]1C[C@H](S(C)(=O)=O)C1,0